**Calculated enthalpies of homolysis (gas phase, 298.15 K, some bonds left out, from a machine-learned potential, ±2 kJ/mol)**

C#CCC(=C)C1CC1

bond: radicals formed | enthalpy of homolysis (kJ/mol)
C-C: [C]#C + [CH2]C(=C)C1CC1 | 468
C-C: C#C[CH2] + C=[C]C1CC1 | 360
C-C: C#CC[C]=C + [CH]1CC1 | 456
C-H: [C]#CCC(=C)C1CC1 + hydrogen atom, [H] | 558
C-H: C#C[CH]C(=C)C1CC1 + hydrogen atom, [H] | 332
C-H: [CH]=C(CC#C)C1CC1 + hydrogen atom, [H] | 470
C-H: C#CCC(=C)[C]1CC1 + hydrogen atom, [H] | 403
C-H: C#CCC(=C)C1[CH]C1 + hydrogen atom, [H] | 455

CP(C)(=O)COC(F)(F)F

C-P: methyl radical, [CH3] + C[P](=O)COC(F)(F)F | 370
C-P: C[P](C)=O + [CH2]OC(F)(F)F | 343
C-O: [CH2]P(C)(C)=O + [O]C(F)(F)F | 397
C-O: CP(C)(=O)C[O] + F[C](F)F | 415
C-F: CP(C)(=O)CO[C](F)F + fluorine atom, [F] | 537
C-H: [CH2]P(C)(=O)COC(F)(F)F + hydrogen atom, [H] | 432
C-H: CP(C)(=O)[CH]OC(F)(F)F + hydrogen atom, [H] | 408

C=CC(OC)OC=Cc1ccc(OC)cc1

C-C: vinyl radical, [CH]=C + CO[CH]OC=Cc1ccc(OC)cc1 | 422
C-O: C=C[CH]OC=Cc1ccc(OC)cc1 + methoxy radical, C[O] | 317
C-O: C=CC([O])OC=Cc1ccc(OC)cc1 + methyl radical, [CH3] | 356
C-O: C=C[CH]OC + COc1ccc(C=C[O])cc1 | 182
C-O: C=CC([O])OC + [CH]=Cc1ccc(OC)cc1 | 418
C-C: [CH]=COC(C=C)OC + COc1cc[c]cc1 | 504
C-O: C=CC(OC)OC=Cc1cc[c]cc1 + methoxy radical, C[O] | 426
C-O: C=CC(OC)OC=Cc1ccc([O])cc1 + methyl radical, [CH3] | 251
C-H: [CH]=CC(OC)OC=Cc1ccc(OC)cc1 + hydrogen atom, [H] | 468
C-H: C=[C]C(OC)OC=Cc1ccc(OC)cc1 + hydrogen atom, [H] | 465
C-H: C=C[C](OC)OC=Cc1ccc(OC)cc1 + hydrogen atom, [H] | 355
C-H: [CH2]OC(C=C)OC=Cc1ccc(OC)cc1 + hydrogen atom, [H] | 411
C-H: C=CC(OC)O[C]=Cc1ccc(OC)cc1 + hydrogen atom, [H] | 458
C-H: C=CC(OC)OC=[C]c1ccc(OC)cc1 + hydrogen atom, [H] | 447
C-H: C=CC(OC)OC=Cc1[c]cc(OC)cc1 + hydrogen atom, [H] | 470
C-H: C=CC(OC)OC=Cc1c[c]c(OC)cc1 + hydrogen atom, [H] | 475
C-H: [CH2]Oc1ccc(C=COC(C=C)OC)cc1 + hydrogen atom, [H] | 408

CC#Cc1ccon1

C-C: methyl radical, [CH3] + [C]#Cc1ccon1 | 534
C-C: [C]#CC + [c]1ccon1 | 596
C-H: [CH2]C#Cc1ccon1 + hydrogen atom, [H] | 375
C-H: CC#Cc1[c]con1 + hydrogen atom, [H] | 511
C-H: CC#Cc1c[c]on1 + hydrogen atom, [H] | 496

O=C(O)C(Cc1cccs1)Oc1ccccc1

C-O: O=[C]C(Cc1cccs1)Oc1ccccc1 + hydroxyl radical, [OH] | 454
C-C: O=[C]O + [CH](Cc1cccs1)Oc1ccccc1 | 363
C-C: O=C(O)[CH]Oc1ccccc1 + [CH2]c1cccs1 | 273
C-C: [CH2]C(Oc1ccccc1)C(=O)O + [c]1cccs1 | 457
C-O: O=C(O)[CH]Cc1cccs1 + phenoxy radical, [O]c1ccccc1 | 248
C-O: [O]C(Cc1cccs1)C(=O)O + phenyl radical, [c]1ccccc1 | 424
O-H: [O]C(=O)C(Cc1cccs1)Oc1ccccc1 + hydrogen atom, [H] | 460
C-H: O=C(O)[C](Cc1cccs1)Oc1ccccc1 + hydrogen atom, [H] | 370
C-H: O=C(O)C([CH]c1cccs1)Oc1ccccc1 + hydrogen atom, [H] | 365
C-H: O=C(O)C(Cc1[c]ccs1)Oc1ccccc1 + hydrogen atom, [H] | 484
C-H: O=C(O)C(Cc1c[c]cs1)Oc1ccccc1 + hydrogen atom, [H] | 484
C-H: O=C(O)C(Cc1cc[c]s1)Oc1ccccc1 + hydrogen atom, [H] | 492
C-H: O=C(O)C(Cc1cccs1)Oc1[c]cccc1 + hydrogen atom, [H] | 471
C-H: O=C(O)C(Cc1cccs1)Oc1c[c]ccc1 + hydrogen atom, [H] | 473
C-H: O=C(O)C(Cc1cccs1)Oc1cc[c]cc1 + hydrogen atom, [H] | 476

COC(=O)CN(C)C(=O)CC(F)(F)F

C-O: methyl radical, [CH3] + CN(CC([O])=O)C(=O)CC(F)(F)F | 375
C-O: methoxy radical, C[O] + CN(C[C]=O)C(=O)CC(F)(F)F | 422
C-C: CO[C]=O + [CH2]N(C)C(=O)CC(F)(F)F | 360
C-N: [CH2]C(=O)OC + C[N]C(=O)CC(F)(F)F | 358
C-N: COC(=O)C[N]C(=O)CC(F)(F)F + methyl radical, [CH3] | 378
C-N: C[N]CC(=O)OC + O=[C]CC(F)(F)F | 393
C-C: COC(=O)CN(C)[C]=O + [CH2]C(F)(F)F | 361
C-C: [CH2]C(=O)N(C)CC(=O)OC + F[C](F)F | 395
C-F: COC(=O)CN(C)C(=O)C[C](F)F + fluorine atom, [F] | 531
C-H: [CH2]OC(=O)CN(C)C(=O)CC(F)(F)F + hydrogen atom, [H] | 418
C-H: COC(=O)[CH]N(C)C(=O)CC(F)(F)F + hydrogen atom, [H] | 373
C-H: [CH2]N(CC(=O)OC)C(=O)CC(F)(F)F + hydrogen atom, [H] | 397
C-H: COC(=O)CN(C)C(=O)[CH]C(F)(F)F + hydrogen atom, [H] | 421

Cc1ccc(C(CC2CO2)N=O)cc1

C-C: methyl radical, [CH3] + O=NC(CC1CO1)c1cc[c]cc1 | 433
C-C: Cc1cc[c]cc1 + O=N[CH]CC1CO1 | 305
C-C: Cc1ccc([CH]N=O)cc1 + [CH2]C1CO1 | 229
C-N: Cc1ccc([CH]CC2CO2)cc1 + [N]=O | 120
C-H: [CH2]c1ccc(C(CC2CO2)N=O)cc1 + hydrogen atom, [H] | 374
C-H: Cc1[c]cc(C(CC2CO2)N=O)cc1 + hydrogen atom, [H] | 472
C-H: Cc1c[c]c(C(CC2CO2)N=O)cc1 + hydrogen atom, [H] | 471
C-H: Cc1ccc([C](CC2CO2)N=O)cc1 + hydrogen atom, [H] | 274
C-H: Cc1ccc(C(C[C]2CO2)N=O)cc1 + hydrogen atom, [H] | 432
C-H: Cc1ccc(C(CC2[CH]O2)N=O)cc1 + hydrogen atom, [H] | 435

C=CCc1ccnc(O)c1

C-C: vinyl radical, [CH]=C + [CH2]c1ccnc(O)c1 | 375
C-C: allyl radical, [CH2]C=C + Oc1c[c]ccn1 | 371
C-O: C=CCc1c[c]ncc1 + hydroxyl radical, [OH] | 481
C-H: [CH]=CCc1ccnc(O)c1 + hydrogen atom, [H] | 466
C-H: C=[C]Cc1ccnc(O)c1 + hydrogen atom, [H] | 452
C-H: C=C[CH]c1ccnc(O)c1 + hydrogen atom, [H] | 330
C-H: C=CCc1[c]cnc(O)c1 + hydrogen atom, [H] | 481
C-H: C=CCc1c[c]nc(O)c1 + hydrogen atom, [H] | 455
O-H: C=CCc1ccnc([O])c1 + hydrogen atom, [H] | 405
C-H: C=CCc1[c]c(O)ncc1 + hydrogen atom, [H] | 480